Proton affinities (computed, isolated molecules, 298.15 K)

Nc1ccc(NC(=O)NC23CCCNCSC2CCSC3)cc1Br (±3 kJ/mol)

ion formed: atom, proton affinity (kJ/mol)
Nc1ccc(NC(=O)NC23CCC[NH2+]CSC2CCSC3)cc1Br: N, 980
Nc1ccc(NC(=[OH+])NC23CCCNCSC2CCSC3)cc1Br: O, 957
[NH3+]c1ccc(NC(=O)NC23CCCNCSC2CCSC3)cc1Br: N, 907
Nc1ccc(NC(=O)NC23CCCNC[SH+]C2CCSC3)cc1Br: S, 901
Nc1ccc(NC(=O)NC23CCCNCSC2CC[SH+]C3)cc1Br: S, 885

[SiH3]c1cc[nH]n1 (±1.8 kJ/mol)

[SiH3]c1cc[nH][nH+]1: N, 906

CN(C)C(CC(N)=O)C(=O)NCC(F)(F)F (±3 kJ/mol)

C[NH+](C)C(CC(N)=O)C(=O)NCC(F)(F)F: N, 969
CN(C)C(CC(N)=O)C(=[OH+])NCC(F)(F)F: O, 924

NC(=O)C1CCC(C2CC2)C1 (±2 kJ/mol)

NC(=[OH+])C1CCC(C2CC2)C1: O, 904

C=CCNC(=O)C(C)N (±2 kJ/mol)

C=CCNC(=O)C(C)[NH3+]: N, 934
C=CCNC(=[OH+])C(C)N: O, 932

N#Cc1csc(Cl)n1 (±1.9 kJ/mol)

N#Cc1csc(Cl)[nH+]1: N, 827
[NH+]#Cc1csc(Cl)n1: N, 786

NC(=O)c1cnccc1-c1ccccc1 (±3 kJ/mol)

NC(=O)c1c[nH+]ccc1-c1ccccc1: N, 947
NC(=[OH+])c1cnccc1-c1ccccc1: O, 900

COCC(O)(O)CCC#N (±2 kJ/mol)

COCC(O)([OH2+])CCC#N: O, 835
COCC(O)(O)CCC#[NH+]: N, 832
C[OH+]CC(O)(O)CCC#N: O, 823

O=CC[SiH3] (±1.6 kJ/mol)

[OH+]=CC[SiH3]: O, 809

O=CC(CCF)CC1CC1 (±2 kJ/mol)

[OH+]=CC(CCF)CC1CC1: O, 837